## Conformers, computed (isolated molecules, atoms numbered as in the SMILES, hydrogens last, from a machine-learned potential, ±0.1 kcal/mol)

### CS/C=C\C=C\C1CCC1

{"conformer": "1", "shape": "C1-S2-C3-C4 -156°; C3-C4-C5-C6 -177°; C5-C6-C7-C8 -127°", "relative_energy_kcal_per_mol": 0.00}
{"conformer": "2", "shape": "C1-S2-C3-C4 -165°; C3-C4-C5-C6 -177°; C5-C6-C7-C8 128°", "relative_energy_kcal_per_mol": 0.02}
{"conformer": "3", "shape": "C1-S2-C3-C4 169°; C3-C4-C5-C6 176°; C5-C6-C7-C8 59°", "relative_energy_kcal_per_mol": 1.82}

### CS/C=C/C=C/C=O

{"conformer": "1", "shape": "C1-S2-C3-C4 180°; C3-C4-C5-C6 180°; C5-C6-C7-O8 180°", "relative_energy_kcal_per_mol": 0.00}
{"conformer": "2", "shape": "C1-S2-C3-C4 179°; C3-C4-C5-C6 -180°; C5-C6-C7-O8 0°", "relative_energy_kcal_per_mol": 1.60}
{"conformer": "3", "shape": "C1-S2-C3-C4 -163°; C3-C4-C5-C6 18°; C5-C6-C7-O8 179°", "relative_energy_kcal_per_mol": 2.83}
{"conformer": "4", "shape": "C1-S2-C3-C4 177°; C3-C4-C5-C6 -6°; C5-C6-C7-O8 -179°", "relative_energy_kcal_per_mol": 2.98}
{"conformer": "5", "shape": "C1-S2-C3-C4 -158°; C3-C4-C5-C6 24°; C5-C6-C7-O8 1°", "relative_energy_kcal_per_mol": 4.90}

### CS/C=C\C=C/C=O

{"conformer": "1", "shape": "C1-S2-C3-C4 -179°; C3-C4-C5-C6 -180°; C5-C6-C7-O8 180°", "relative_energy_kcal_per_mol": 0.00}
{"conformer": "2", "shape": "C1-S2-C3-C4 -165°; C3-C4-C5-C6 -176°; C5-C6-C7-O8 3°", "relative_energy_kcal_per_mol": 0.26}
{"conformer": "3", "shape": "C1-S2-C3-C4 160°; C3-C4-C5-C6 51°; C5-C6-C7-O8 -178°", "relative_energy_kcal_per_mol": 3.20}
{"conformer": "4", "shape": "C1-S2-C3-C4 175°; C3-C4-C5-C6 55°; C5-C6-C7-O8 -177°", "relative_energy_kcal_per_mol": 3.36}